## Computed heats of reaction (isolated molecules, 298.15 K, machine-learned potential, ±0.5 kcal/mol)

| reaction | type | reaction enthalpy (kcal/mol) | Gibbs energy of reaction (kcal/mol) | log10 K |
| --- | --- | --- | --- | --- |
| O=[N+]([O-])c1csc(C#[N+][O-])c1 + O (water) = [O-][N+]#Cc1cccs1 + O[N+](=O)[O-] (nitric acid) | reverse of the nitration of the aromatic ring with nitric acid | 26.5 | 25.2 | -18.4 |
| C#[N+][O-] + Cc1cccs1 (2-methylthiophene) = [O-][N+]#Cc1cccs1 + C (methane) | reverse of the exchange of groups with methane | -6.5 | -4.1 | 3.0 |
| [O-][N+]#Cc1sccc1Cl + Cl (hydrogen chloride) = [O-][N+]#Cc1cccs1 + ClCl (chlorine) | reverse of the chlorination of the aromatic ring | 26.8 | 26.3 | -19.3 |
| O=[N+]([O-])c1ccc(C#[N+][O-])s1 + O (water) = [O-][N+]#Cc1cccs1 + O[N+](=O)[O-] (nitric acid) | reverse of the nitration of the aromatic ring with nitric acid | 24.3 | 22.8 | -16.7 |
| CC(C)C(Cl)Cl = C=C(C)C(Cl)Cl + [H][H] (hydrogen) | reverse of the hydrogenation of the C=C bond | 30.0 | 20.9 | -15.3 |
| C=C(CCl)C(Cl)Cl + Cl (hydrogen chloride) = C=C(C)C(Cl)Cl + ClCl (chlorine) | reverse of the chlorination of a saturated carbon | 25.5 | 24.6 | -18.0 |
| CC(CCl)C(Cl)Cl = C=C(C)C(Cl)Cl + Cl (hydrogen chloride) | reverse of the addition of hydrogen chloride to the C=C bond | 14.1 | 3.0 | -2.2 |
| CC(CO)C(Cl)Cl = C=C(C)C(Cl)Cl + O (water) | reverse of the addition of water to the C=C bond | 8.6 | -2.8 | 2.0 |
| C=CC(O)Cl + Cl (hydrogen chloride) = C=CC(Cl)Cl + O (water) | reverse of the exchange of chlorine for hydroxyl | 0.8 | 0.1 | -0.0 |
| ClC(Cl)CCBr = C=CC(Cl)Cl + Br (hydrogen bromide) | reverse of the addition of hydrogen bromide to the C=C bond | 18.7 | 7.8 | -5.7 |
| C=C (ethylene) + CC(Cl)Cl = C=CC(Cl)Cl + C (methane) | reverse of the exchange of groups with methane | -2.9 | -2.2 | 1.6 |
| ClC(Cl)C(Br)CBr = C=CC(Cl)Cl + BrBr (bromine) | reverse of the addition of bromine to the C=C bond | 27.2 | 15.6 | -11.4 |
| ClC(Cl)CCCBr = C=CCC(Cl)Cl + Br (hydrogen bromide) | reverse of the addition of hydrogen bromide to the C=C bond | 17.4 | 6.1 | -4.5 |
| OCCCC(Cl)Cl = C=CCC(Cl)Cl + O (water) | reverse of the addition of water to the C=C bond | 9.2 | -2.3 | 1.7 |
| C=CC=CCl + Cl (hydrogen chloride) = C=CCC(Cl)Cl | reverse of the loss of hydrogen chloride | -8.8 | 1.6 | -1.2 |
| CC(O)CC(Cl)Cl = C=CCC(Cl)Cl + O (water) | reverse of the addition of water to the C=C bond | 13.5 | 2.2 | -1.6 |
| CC(Cl)Cl + CC=O (acetaldehyde) = CC(=O)C(Cl)Cl + C (methane) | reverse of the exchange of groups with methane | -4.1 | -2.7 | 2.0 |
| CC(=O)C(Cl)(Cl)Cl + Cl (hydrogen chloride) = CC(=O)C(Cl)Cl + ClCl (chlorine) | reverse of the chlorination of a saturated carbon | 21.7 | 20.7 | -15.1 |
| CC(O)(C#N)C(Cl)Cl = CC(=O)C(Cl)Cl + C#N (hydrogen cyanide) | reverse of the addition of hydrogen cyanide to the carbonyl group | 11.1 | -1.2 | 0.9 |
| COC(C)(O)C(Cl)Cl = CC(=O)C(Cl)Cl + CO (methanol) | reverse of the addition of methanol to the carbonyl group | 11.0 | -3.2 | 2.3 |
| O=C(CCl)NC(Cl)Cl + Cl (hydrogen chloride) = CC(=O)NC(Cl)Cl + ClCl (chlorine) | reverse of the chlorination of a saturated carbon | 25.7 | 24.5 | -18.0 |
| CC(=O)NC(Cl)(Cl)Cl + Cl (hydrogen chloride) = CC(=O)NC(Cl)Cl + ClCl (chlorine) | reverse of the chlorination of a saturated carbon | 18.1 | 17.2 | -12.6 |
| CC (ethane) + O=CNC(Cl)Cl = CC(=O)NC(Cl)Cl + C (methane) | reverse of the exchange of groups with methane | -9.8 | -9.7 | 7.1 |
| CC(=O)O (acetic acid) + NC(Cl)Cl = CC(=O)NC(Cl)Cl + O (water) | reverse of the hydrolysis of the C(=O)-N bond | -0.9 | 0.0 | 0.0 |
| CC(=O)OC(Cl)(Cl)Cl + Cl (hydrogen chloride) = CC(=O)OC(Cl)Cl + ClCl (chlorine) | reverse of the chlorination of a saturated carbon | 19.3 | 18.1 | -13.3 |
| CC (ethane) + O=COC(Cl)Cl = CC(=O)OC(Cl)Cl + C (methane) | reverse of the exchange of groups with methane | -11.2 | -11.0 | 8.1 |
| CC(=O)OC(O)Cl + Cl (hydrogen chloride) = CC(=O)OC(Cl)Cl + O (water) | reverse of the exchange of chlorine for hydroxyl | 7.1 | 5.9 | -4.3 |
| O=C(CCl)OC(Cl)Cl + Cl (hydrogen chloride) = CC(=O)OC(Cl)Cl + ClCl (chlorine) | reverse of the chlorination of a saturated carbon | 21.9 | 21.0 | -15.4 |
| CC(C)(CCl)C(Cl)Cl + Cl (hydrogen chloride) = CC(C)(C)C(Cl)Cl + ClCl (chlorine) | reverse of the chlorination of a saturated carbon | 28.1 | 27.5 | -20.2 |
| CC(C)(C)C(O)Cl + Cl (hydrogen chloride) = CC(C)(C)C(Cl)Cl + O (water) | reverse of the exchange of chlorine for hydroxyl | 0.9 | 0.4 | -0.3 |
| CC(C)(C)C (neopentane) + ClCCl (dichloromethane) = CC(C)(C)C(Cl)Cl + C (methane) | reverse of the exchange of groups with methane | -6.6 | -6.0 | 4.4 |
| CC(C)C (isobutane) + CC(Cl)Cl = CC(C)(C)C(Cl)Cl + C (methane) | reverse of the exchange of groups with methane | -4.8 | -2.8 | 2.0 |